Enthalpies of isomers (computed, gas phase, 298.15 K)

**C9H14O3S (±0.2 kcal/mol)**

| isomer | relative enthalpy (kcal/mol) |
| --- | --- |
| C=CC/C=C/OCC(=C)S(C)(=O)=O | 0.0 |
| C=CC/C=C\OCC(=C)S(C)(=O)=O | 0.8 |

**C7H13O3P (±0.5 kcal/mol)**

| isomer | relative enthalpy (kcal/mol) |
| --- | --- |
| CC(=O)C[C@@H](C(=O)O)P(C)C | 0.0 |
| CP(C)[C@@H]1COC(=O)[C@H]1CO | 13.6 |
| CC(=O)O[C@@H](CC=O)P(C)C | 17.1 |
| CO/C(O)=C/C(=O)CP(C)C | 21.0 |
| CO[C@@H]1COC(=O)[C@H]1P(C)C | 22.7 |
| CC(=O)O/C=C\[C@@H](O)P(C)C | 28.5 |
| C=CCOC(=O)OCP(C)C | 29.4 |
| CC(=O)O/C=C\OCP(C)C | 39.2 |

**C14H18O (±0.2 kcal/mol)**

| isomer | relative enthalpy (kcal/mol) |
| --- | --- |
| O/C(=C/C1CCC1)CCc1ccccc1 | 0.0 |
| O/C(=C\C1CCC1)CCc1ccccc1 | 0.3 |

**C10H18O3S (±0.6 kcal/mol)**

| isomer | relative enthalpy (kcal/mol) |
| --- | --- |
| CC(C)[C@@H]1CCC(=O)[C@@H](S(C)(=O)=O)C1 | 0.0 |
| O=S(=O)(C1CCCCC1)[C@@H]1CCCO1 | 7.6 |
| CS(=O)(=O)[C@@]12CCCC[C@H]1CCOC2 | 9.2 |
| CS(=O)(=O)[C@@]12CCCCO[C@@H]1CCC2 | 10.5 |
| CS(=O)(=O)[C@@H]1C[C@@]2(CO)CCCC[C@@H]12 | 18.0 |
| CCOCC(=O)[C@@]1(SC)CCCOC1 | 25.9 |
| C1COCC[C@@H](OC[C@H]2COSC2)C1 | 42.4 |

**C13H19NOSi (±0.3 kcal/mol)**

| isomer | relative enthalpy (kcal/mol) |
| --- | --- |
| C[Si](C)(C)[C@@H]1C(=O)N[C@H]1Cc1ccccc1 | 0.0 |
| C[Si](C)(C)[C@@H]1C(=O)N[C@@H]1Cc1ccccc1 | 2.4 |

**C8H12O4 (±0.2 kcal/mol)**

| isomer | relative enthalpy (kcal/mol) |
| --- | --- |
| C=C[C@@H](OC)OC(=O)C[C@@H]1CO1 | 0.0 |
| C=C[C@@H](OC)OC(=O)C[C@H]1CO1 | 0.0 |

**C7H12O2 (±0.4 kcal/mol)**

| isomer | relative enthalpy (kcal/mol) |
| --- | --- |
| CC(C)C/C=C/C(=O)O | 0.0 |
| CC(C)/C=C/CC(=O)O | 2.0 |
| CC/C=C/CCC(=O)O | 2.8 |
| C=CC(=O)OCC(C)C | 10.7 |
| CC/C=C/COC(C)=O | 11.2 |
| CCC/C=C/C(=O)OC | 11.8 |
| COC/C=C/CC(C)=O | 33.9 |
| CO/C=C/C=C/CCO | 42.9 |
| COC/C=C/C=C/CO | 48.4 |
| CO/C=C/C=C/COC | 54.2 |
| COCC/C=C/[C@@H]1CO1 | 62.4 |
| OOC/C=C/C1CCC1 | 101.3 |

**C15H27N3S (±0.3 kcal/mol)**

| isomer | relative enthalpy (kcal/mol) |
| --- | --- |
| CN[C@@]1(/C=N/[C@@H]2C[C@H]3CCCCC[C@@H]3S2)CCCN1 | 0.0 |
| CN[C@@]1(/C=N/[C@H]2C[C@H]3CCCCC[C@H]3S2)CCCN1 | 0.9 |
| CN[C@@]1(/C=N/[C@H]2C[C@H]3CCCCC[C@@H]3S2)CCCN1 | 1.5 |
| CN[C@@]1(/C=N/[C@@H]2C[C@@H]3CCCCC[C@@H]3S2)CCCN1 | 1.9 |